**Geometry and vibrations of COC(=O)[C@@H]1CCCC[C@@H](C(=O)N[C@@H]2CCCOC2)CC1, C16H27NO4, calculated (gas phase, Å, at the energy minimum)**

48
COC(=O)[C@@H]1CCCC[C@@H](C(=O)N[C@@H]2CCCOC2)CC1
H 1.928 1.183 0.566
H 1.439 1.047 3.270
N -1.604 1.578 -1.000
H 3.486 -4.362 4.356
C -3.352 3.123 -1.708
C -2.305 1.558 -3.344
C 3.389 -4.994 3.477
H -1.285 3.128 -2.321
C -0.312 1.166 -0.901
H 2.537 -5.656 3.608
H 0.149 -3.136 0.363
H -1.371 1.104 -3.667
H -4.879 4.309 -2.683
O -2.781 2.343 -4.417
O 0.540 1.499 -1.709
O 3.221 -4.193 2.302
H 4.015 -1.730 1.353
H -0.901 0.117 0.874
H -3.231 4.697 -3.174
H 0.608 1.973 1.380
H 0.062 -1.985 1.657
H 2.828 -1.012 3.394
H -2.270 1.242 -0.327
H -4.765 2.161 -3.890
C 2.730 -0.438 2.469
C -2.070 2.405 -2.095
H -0.388 -1.404 -0.979
H 0.590 -0.385 2.777
C -3.903 3.878 -2.913
C 1.388 0.295 2.480
C 2.060 -2.544 1.077
O 1.341 -3.395 3.227
H 4.297 -5.564 3.313
C 0.409 -1.104 -0.295
C 2.128 -3.411 2.312
H 2.978 -0.749 0.353
H 2.482 -3.127 0.257
H -3.171 3.793 -0.867
H 1.297 -0.978 -0.917
C 2.998 -1.341 1.269
C 1.032 0.991 1.159
C -4.024 2.944 -4.104
H -4.337 3.478 -4.998
C 0.008 0.263 0.278
H -3.027 0.764 -3.105
C 0.601 -2.218 0.742
H -4.089 2.378 -1.384
H 3.526 0.311 2.486

Harmonic vibrations (cm^-1): 13, 25, 30, 31, 56, 65, 90, 122, 144, 160, 168, 189, 193, 213, 226, 248, 256, 274, 305, 334, 343, 358, 370, 391, 400, 425, 448, 457, 464, 471, 513, 565, 616, 673, 737, 752, 755, 777, 802, 828, 834, 842, 877, 895, 897, 901, 932, 965, 976, 986, 995, 1001, 1018, 1042, 1055, 1062, 1087, 1104, 1120, 1123, 1141, 1142, 1145, 1157, 1185, 1186, 1189, 1193, 1207, 1216, 1225, 1228, 1239, 1259, 1265, 1299, 1306, 1320, 1323, 1329, 1336, 1350, 1353, 1361, 1367, 1375, 1383, 1384, 1388, 1399, 1407, 1411, 1417, 1424, 1426, 1478, 1485, 1488, 1491, 1496, 1496, 1498, 1500, 1500, 1508, 1513, 1516, 1530, 1539, 1736, 1785, 2963, 2974, 3002, 3003, 3023, 3029, 3030, 3044, 3045, 3049, 3050, 3060, 3063, 3064, 3072, 3078, 3081, 3084, 3090, 3093, 3095, 3113, 3119, 3127, 3144, 3177, 3643
Zero-point energy: 11.605 eV
Entropy at 298.15 K (vibrations below 60 cm^-1 counted as 60): 631.0 J/(mol K)
Rotational constants (GHz): 0.948, 0.100, 0.097